**Computed vibrations (isolated molecules, harmonic)**

C[S@@](=O)[C@H](C#N)CC=O, C5H7NO2S:

Harmonic vibrations (cm^-1): 44, 72, 117, 148, 177, 209, 217, 238, 297, 335, 437, 458, 535, 624, 693, 721, 826, 888, 942, 957, 971, 1078, 1106, 1121, 1196, 1232, 1328, 1336, 1386, 1414, 1456, 1460, 1474, 1783, 2288, 2959, 3022, 3051, 3082, 3092, 3161, 3162
Zero-point energy: 73.0 kcal/mol
Entropy at 298.15 K (vibrations below 60 cm^-1 counted as 60): 418.6 J/(mol K)
Rotational constants (GHz): 1.908, 1.069, 0.799

O=C(O)C[P@@H]CC1CC1, C6H11O2P:

Harmonic vibrations (cm^-1): 28, 37, 79, 113, 126, 176, 268, 343, 385, 423, 544, 605, 666, 698, 727, 753, 786, 816, 826, 846, 897, 914, 958, 973, 1011, 1051, 1077, 1108, 1124, 1142, 1204, 1224, 1226, 1235, 1256, 1258, 1374, 1413, 1463, 1468, 1475, 1517, 1801, 2407, 3038, 3084, 3093, 3140, 3147, 3149, 3160, 3228, 3241, 3776
Zero-point energy: 102.7 kcal/mol
Entropy at 298.15 K (vibrations below 60 cm^-1 counted as 60): 423.5 J/(mol K)
Rotational constants (GHz): 2.292, 0.739, 0.663

NCc1cc(OC(F)(F)F)ccc1Oc1cnsc1, C11H9F3N2O2S:

Harmonic vibrations (cm^-1): 18, 25, 34, 45, 53, 65, 98, 151, 174, 207, 234, 260, 277, 322, 354, 365, 407, 456, 471, 499, 514, 554, 563, 572, 617, 629, 635, 639, 696, 702, 753, 767, 773, 804, 833, 849, 862, 879, 887, 893, 935, 964, 978, 1000, 1013, 1075, 1124, 1160, 1167, 1187, 1208, 1212, 1243, 1258, 1273, 1294, 1306, 1308, 1340, 1399, 1425, 1426, 1455, 1508, 1526, 1580, 1637, 1659, 1665, 3013, 3061, 3207, 3213, 3222, 3224, 3250, 3510, 3600
Zero-point energy: 122.3 kcal/mol
Entropy at 298.15 K (vibrations below 60 cm^-1 counted as 60): 558.6 J/(mol K)
Rotational constants (GHz): 0.641, 0.167, 0.157

CO[C@@]12CCC[C@@H]1CC[C@H]2NS(=O)(=O)c1cccnn1, C13H19N3O3S:

Harmonic vibrations (cm^-1): 18, 36, 45, 68, 103, 114, 141, 160, 186, 197, 208, 232, 274, 291, 304, 312, 331, 357, 368, 399, 410, 461, 483, 526, 545, 561, 570, 602, 620, 634, 651, 688, 754, 763, 771, 824, 840, 866, 882, 895, 936, 942, 949, 973, 974, 996, 1013, 1020, 1025, 1036, 1062, 1067, 1083, 1094, 1097, 1113, 1141, 1157, 1167, 1174, 1181, 1186, 1204, 1215, 1219, 1228, 1233, 1244, 1268, 1291, 1313, 1327, 1338, 1341, 1352, 1354, 1362, 1375, 1396, 1412, 1434, 1455, 1478, 1490, 1494, 1497, 1505, 1508, 1515, 1528, 1597, 1608, 3022, 3028, 3046, 3050, 3056, 3060, 3082, 3094, 3099, 3103, 3108, 3110, 3121, 3127, 3135, 3198, 3213, 3229, 3544
Zero-point energy: 202.8 kcal/mol
Entropy at 298.15 K (vibrations below 60 cm^-1 counted as 60): 566.0 J/(mol K)
Rotational constants (GHz): 0.617, 0.222, 0.186

CO[C@@]12CCC[C@H]1CC[C@@H]2NS(=O)(=O)c1cccnn1, C13H19N3O3S:

Harmonic vibrations (cm^-1): 23, 27, 33, 43, 90, 108, 132, 139, 153, 175, 195, 202, 242, 284, 291, 319, 329, 349, 364, 370, 398, 449, 498, 520, 546, 560, 586, 594, 629, 634, 667, 715, 760, 761, 771, 796, 811, 822, 862, 905, 913, 918, 963, 971, 984, 1010, 1016, 1017, 1022, 1036, 1050, 1063, 1093, 1096, 1121, 1145, 1159, 1164, 1175, 1179, 1182, 1193, 1209, 1216, 1230, 1234, 1252, 1256, 1265, 1280, 1296, 1322, 1326, 1333, 1346, 1364, 1380, 1399, 1410, 1414, 1443, 1456, 1478, 1489, 1492, 1496, 1505, 1511, 1517, 1526, 1596, 1611, 3010, 3012, 3060, 3060, 3067, 3071, 3073, 3074, 3082, 3100, 3112, 3120, 3128, 3128, 3135, 3197, 3211, 3224, 3563
Zero-point energy: 202.6 kcal/mol
Entropy at 298.15 K (vibrations below 60 cm^-1 counted as 60): 576.4 J/(mol K)
Rotational constants (GHz): 0.633, 0.206, 0.194

CO[C@@]12CCC[C@H]1CC[C@H]2NS(=O)(=O)c1cccnn1, C13H19N3O3S:

Harmonic vibrations (cm^-1): 22, 30, 58, 68, 92, 104, 137, 152, 157, 177, 213, 222, 240, 261, 289, 313, 329, 350, 372, 377, 411, 446, 478, 497, 518, 566, 578, 583, 611, 627, 635, 720, 749, 758, 764, 782, 808, 825, 870, 904, 924, 957, 974, 975, 986, 999, 1020, 1021, 1027, 1029, 1065, 1069, 1095, 1101, 1107, 1130, 1156, 1158, 1170, 1174, 1188, 1205, 1209, 1220, 1230, 1245, 1248, 1256, 1272, 1280, 1303, 1312, 1324, 1326, 1340, 1350, 1363, 1406, 1409, 1412, 1455, 1472, 1485, 1488, 1491, 1502, 1509, 1511, 1521, 1536, 1597, 1608, 2996, 3017, 3052, 3060, 3068, 3070, 3077, 3090, 3090, 3099, 3113, 3120, 3130, 3131, 3135, 3198, 3213, 3228, 3589
Zero-point energy: 202.7 kcal/mol
Entropy at 298.15 K (vibrations below 60 cm^-1 counted as 60): 573.6 J/(mol K)
Rotational constants (GHz): 0.485, 0.280, 0.220